Computed conformers (isolated molecules, atoms numbered as in the SMILES, hydrogens last, from a machine-learned potential, ±0.4 kJ/mol)

C#C[C@@H]1C[C@@H](N)CO1

| conformer | shape | relative energy (kJ/mol) |
| --- | --- | --- |
| 1 | C4-C5-N6-H14 -57° | 0.00 |
| 2 | C4-C5-N6-H14 -70° | 0.23 |
| 3 | C4-C5-N6-H14 -68° | 1.82 |

C#C[C@@H]1C[C@@H](OC(C)=O)CO1

| conformer | shape | relative energy (kJ/mol) |
| --- | --- | --- |
| 1 | C4-C5-O6-C7 -74°; C5-O6-C7-C8 -179° | 0.00 |
| 2 | C4-C5-O6-C7 -170°; C5-O6-C7-C8 180° | 0.53 |
| 3 | C4-C5-O6-C7 -81°; C5-O6-C7-C8 180° | 1.53 |
| 4 | C4-C5-O6-C7 -83°; C5-O6-C7-C8 180° | 2.62 |
| 5 | C4-C5-O6-C7 55°; C5-O6-C7-C8 -180° | 10.56 |

C#C[C@@H]1C[C@@H](S(C)(=O)=O)CO1

| conformer | shape | relative energy (kJ/mol) |
| --- | --- | --- |
| 1 | C4-C5-S6-C7 62° | 0.00 |
| 2 | C4-C5-S6-C7 -66° | 2.21 |
| 3 | C4-C5-S6-C7 -178° | 2.84 |
| 4 | C4-C5-S6-C7 -72° | 3.26 |

C#C[C@@H]1C[C@@H](S)CO1

| conformer | shape | relative energy (kJ/mol) |
| --- | --- | --- |
| 1 | C4-C5-S6-H14 68° | 0.00 |
| 2 | C4-C5-S6-H14 59° | 0.10 |
| 3 | C4-C5-S6-H14 -74° | 1.52 |
| 4 | C4-C5-S6-H14 -66° | 3.09 |
| 5 | C4-C5-S6-H14 169° | 4.20 |